# Tautomeric equilibria, calculated (isolated molecules, 298.15 K, from a machine-learned potential, ±0.03 eV)

tautomer A	tautomer B	ΔH (A to B) (eV)	ΔG (A to B) (eV)	B at equilibrium (%)
C#CC=C(O)C(=CC=C)c1ccc(C#N)cc1	C#CCC(=O)C(=CC=C)c1ccc(C#N)cc1	-0.007	-0.010	60